## Bond dissociation enthalpies (computed, isolated molecules, 298.15 K, some bonds left out, from a machine-learned potential, ±2 kJ/mol)

### O=[N+]([O-])CCO[N+](=O)[O-]

bond: radicals formed | bond dissociation enthalpy (kJ/mol)
N-O: [O]CC[N+](=O)[O-] + O=[N+][O-] | 169.1
C-N: O=[N+][O-] + [CH2]CO[N+](=O)[O-] | 247.8
C-O: [CH2]C[N+](=O)[O-] + [O][N+](=O)[O-] | 339.1
C-C: [CH2][N+](=O)[O-] + [CH2]O[N+](=O)[O-] | 368.1
C-H: O=[N+]([O-])[CH]CO[N+](=O)[O-] + hydrogen atom, [H] | 416.3

### O=[N+]([O-])OCCB(O)O

N-O: O=[N+][O-] + [O]CCB(O)O | 167.3
C-O: [O][N+](=O)[O-] + [CH2]CB(O)O | 346.1
C-C: [CH2]O[N+](=O)[O-] + [CH2]B(O)O | 361.9
C-H: O=[N+]([O-])OC[CH]B(O)O + hydrogen atom, [H] | 403.5
C-H: O=[N+]([O-])O[CH]CB(O)O + hydrogen atom, [H] | 412.4
C-B: [CH2]CO[N+](=O)[O-] + O[B]O | 438.6
O-H: [O]B(O)CCO[N+](=O)[O-] + hydrogen atom, [H] | 484.1
B-O: O=[N+]([O-])OCC[B]O + hydroxyl radical, [OH] | 630.2

### O=[N+]([O-])OCCC1CC1

N-O: O=[N+][O-] + [O]CCC1CC1 | 175.3
C-O: [O][N+](=O)[O-] + [CH2]CC1CC1 | 350.5
C-C: [CH2]O[N+](=O)[O-] + [CH2]C1CC1 | 367.8
C-H: O=[N+]([O-])OC[CH]C1CC1 + hydrogen atom, [H] | 404.7
C-H: O=[N+]([O-])O[CH]CC1CC1 + hydrogen atom, [H] | 413.8
C-C: [CH2]CO[N+](=O)[O-] + [CH]1CC1 | 417.1
C-H: O=[N+]([O-])OCC[C]1CC1 + hydrogen atom, [H] | 446.7
C-H: O=[N+]([O-])OCCC1[CH]C1 + hydrogen atom, [H] | 456.0

### O=[N+]([O-])OCCCCO

N-O: O=[N+][O-] + [O]CCCCO | 171.3
C-O: [O][N+](=O)[O-] + [CH2]CCCO | 351.7
C-C: [CH2]CCO[N+](=O)[O-] + [CH2]O | 364.2
C-C: [CH2]CO[N+](=O)[O-] + [CH2]CO | 379.8
C-C: [CH2]O[N+](=O)[O-] + [CH2]CCO | 380.0
C-O: [CH2]CCCO[N+](=O)[O-] + hydroxyl radical, [OH] | 394.8
C-H: O=[N+]([O-])OCCC[CH]O + hydrogen atom, [H] | 395.3
C-H: O=[N+]([O-])O[CH]CCCO + hydrogen atom, [H] | 412.0
C-H: O=[N+]([O-])OC[CH]CCO + hydrogen atom, [H] | 416.3
C-H: O=[N+]([O-])OCC[CH]CO + hydrogen atom, [H] | 419.1
O-H: [O]CCCCO[N+](=O)[O-] + hydrogen atom, [H] | 439.2

### O=[N+]([O-])OCCCF

N-O: O=[N+][O-] + [O]CCCF | 172.1
C-O: [O][N+](=O)[O-] + [CH2]CCF | 348.6
C-C: [CH2]O[N+](=O)[O-] + [CH2]CF | 381.2
C-C: [CH2]CO[N+](=O)[O-] + [CH2]F | 388.1
C-H: O=[N+]([O-])OCC[CH]F + hydrogen atom, [H] | 419.7
C-H: O=[N+]([O-])OC[CH]CF + hydrogen atom, [H] | 423.5
C-F: [CH2]CCO[N+](=O)[O-] + fluorine atom, [F] | 473.7

### O=[N+]([O-])OCC[SiH3]

N-O: O=[N+][O-] + [O]CC[SiH3] | 179.2
C-O: [O][N+](=O)[O-] + [CH2]C[SiH3] | 340.1
C-Si: [CH2]CO[N+](=O)[O-] + [SiH3] | 363.3
C-C: [CH2]O[N+](=O)[O-] + [CH2][SiH3] | 367.1
Si-H: O=[N+]([O-])OCC[SiH2] + hydrogen atom, [H] | 387.6
C-H: O=[N+]([O-])OC[CH][SiH3] + hydrogen atom, [H] | 416.2

### CC(C)(C)CF

C-C: methyl radical, [CH3] + C[C](C)CF | 368.3
C-C: tert-butyl radical, C[C](C)C + [CH2]F | 376.4
C-H: CC(C)(C)[CH]F + hydrogen atom, [H] | 420.0
C-H: [CH2]C(C)(C)CF + hydrogen atom, [H] | 429.5
C-F: [CH2]C(C)(C)C + fluorine atom, [F] | 477.7

### fluoromethane, CF

C-H: [CH2]F + hydrogen atom, [H] | 422.7
C-F: methyl radical, [CH3] + fluorine atom, [F] | 461.5